Computed bond dissociation enthalpies (gas phase, 298.15 K, from a machine-learned potential, ±0.02 eV):

C=CC(F)F:

bond,radicals formed,bond dissociation enthalpy (eV)
C-H,C=C[C](F)F + hydrogen atom ([H]),3.920
C-C,vinyl radical ([CH]=C) + F[CH]F,4.531
C-F,C=C[CH]F + fluorine atom ([F]),4.557
C-H,[CH]=CC(F)F + hydrogen atom ([H]),4.849
C-H,C=[C]C(F)F + hydrogen atom ([H]),4.864

CC(C)CN(C)C(=O)CS:

bond,radicals formed,bond dissociation enthalpy (eV)
C-S,[CH2]C(=O)N(C)CC(C)C + sulfanyl radical ([SH]),3.051
C-C,CC(C)CN(C)[C]=O + [CH2]S,3.371
C-C,isopropyl radical (C[CH]C) + [CH2]N(C)C(=O)CS,3.493
C-H,CC(C)CN(C)C(=O)[CH]S + hydrogen atom ([H]),3.654
S-H,CC(C)CN(C)C(=O)C[S] + hydrogen atom ([H]),3.768
C-C,methyl radical ([CH3]) + C[CH]CN(C)C(=O)CS,3.812
C-N,CC(C)C[N]C(=O)CS + methyl radical ([CH3]),3.812
C-N,[CH2]C(C)C + C[N]C(=O)CS,3.897
C-N,C[N]CC(C)C + O=[C]CS,3.913
C-H,[CH2]N(CC(C)C)C(=O)CS + hydrogen atom ([H]),3.977
C-H,CC(C)[CH]N(C)C(=O)CS + hydrogen atom ([H]),4.106
C-H,C[C](C)CN(C)C(=O)CS + hydrogen atom ([H]),4.187
C-H,[CH2]C(C)CN(C)C(=O)CS + hydrogen atom ([H]),4.390

C=Cc1cccc(C(=O)NCF)c1:

bond,radicals formed,bond dissociation enthalpy (eV)
C-N,C=Cc1cccc([C]=O)c1 + [NH]CF,4.041
C-H,C=Cc1cccc(C(=O)N[CH]F)c1 + hydrogen atom ([H]),4.193
C-N,C=Cc1cccc(C([NH])=O)c1 + [CH2]F,4.224
C-C,C=Cc1c[c]ccc1 + O=[C]NCF,4.327
C-H,C=[C]c1cccc(C(=O)NCF)c1 + hydrogen atom ([H]),4.503
N-H,C=Cc1cccc(C(=O)[N]CF)c1 + hydrogen atom ([H]),4.602
C-F,[CH2]NC(=O)c1cccc(C=C)c1 + fluorine atom ([F]),4.630
C-H,C=Cc1cc[c]c(C(=O)NCF)c1 + hydrogen atom ([H]),4.737
C-H,C=Cc1[c]c(C(=O)NCF)ccc1 + hydrogen atom ([H]),4.847
C-H,[CH]=Cc1cccc(C(=O)NCF)c1 + hydrogen atom ([H]),4.859
C-H,C=Cc1[c]ccc(C(=O)NCF)c1 + hydrogen atom ([H]),4.887
C-H,C=Cc1c[c]cc(C(=O)NCF)c1 + hydrogen atom ([H]),4.898
C-C,vinyl radical ([CH]=C) + O=C(NCF)c1c[c]ccc1,4.964

N#CCC(O)C(O)CCc1ccccc1:

bond,radicals formed,bond dissociation enthalpy (eV)
C-C,[CH2]C(O)C(O)CC#N + benzyl radical ([CH2]c1ccccc1),3.428
C-C,[CH2]C#N + O[CH]C(O)CCc1ccccc1,3.470
C-C,N#CC[CH]O + O[CH]CCc1ccccc1,3.735
C-H,N#CCC(O)C(O)C[CH]c1ccccc1 + hydrogen atom ([H]),3.761
C-C,N#CCC(O)[CH]O + [CH2]Cc1ccccc1,3.837
C-H,N#CCC(O)[C](O)CCc1ccccc1 + hydrogen atom ([H]),4.069
C-H,N#CC[C](O)C(O)CCc1ccccc1 + hydrogen atom ([H]),4.101
C-H,N#C[CH]C(O)C(O)CCc1ccccc1 + hydrogen atom ([H]),4.104
C-O,N#CCC(O)[CH]CCc1ccccc1 + hydroxyl radical ([OH]),4.221
C-O,N#CC[CH]C(O)CCc1ccccc1 + hydroxyl radical ([OH]),4.244
C-H,N#CCC(O)C(O)[CH]Cc1ccccc1 + hydrogen atom ([H]),4.261
C-C,[CH2]CC(O)C(O)CC#N + phenyl radical ([c]1ccccc1),4.457
O-H,N#CCC(O)C([O])CCc1ccccc1 + hydrogen atom ([H]),4.610
O-H,N#CCC([O])C(O)CCc1ccccc1 + hydrogen atom ([H]),4.680
C-H,N#CCC(O)C(O)CCc1c[c]ccc1 + hydrogen atom ([H]),4.857
C-H,N#CCC(O)C(O)CCc1[c]cccc1 + hydrogen atom ([H]),4.887
C-H,N#CCC(O)C(O)CCc1cc[c]cc1 + hydrogen atom ([H]),4.895
C-C,[C]#N + [CH2]C(O)C(O)CCc1ccccc1,5.279